Conformers, computed (isolated molecules, atoms numbered as in the SMILES, hydrogens last, ±0.4 kJ/mol):

C#CSc1n[nH]c(OC)c1C(=O)O[Si](C)(C)C:

conformer  shape                                                                                                   energy above the lowest (kJ/mol)
1          C2-S3-C4-N5 120°; N6-C7-O8-C9 144°; C7-C10-C11-O12 -16°; C10-C11-O13-Si14 173°; C11-O13-Si14-C15 67°    0.0
2          C2-S3-C4-N5 -125°; N6-C7-O8-C9 120°; C7-C10-C11-O12 14°; C10-C11-O13-Si14 -174°; C11-O13-Si14-C15 59°   0.1
3          C2-S3-C4-N5 -1°; N6-C7-O8-C9 117°; C7-C10-C11-O12 -179°; C10-C11-O13-Si14 -176°; C11-O13-Si14-C15 178°  0.3
4          C2-S3-C4-N5 1°; N6-C7-O8-C9 0°; C7-C10-C11-O12 179°; C10-C11-O13-Si14 -178°; C11-O13-Si14-C15 -63°      3.7

COP(=O)(OC)OCCOC(C)=O:

conformer  shape                                                                                       energy above the lowest (kJ/mol)
1          C1-O2-P3-O4 -47°; O2-P3-O5-C6 79°; O2-P3-O7-C8 -148°; P3-O7-C8-C9 106°; O7-C8-C9-O10 -63°   0.0
2          C1-O2-P3-O4 -46°; O2-P3-O5-C6 -173°; O2-P3-O7-C8 107°; P3-O7-C8-C9 -81°; O7-C8-C9-O10 68°   2.8
3          C1-O2-P3-O4 -46°; O2-P3-O5-C6 -180°; O2-P3-O7-C8 -119°; P3-O7-C8-C9 -99°; O7-C8-C9-O10 65°  4.4
4          C1-O2-P3-O4 -179°; O2-P3-O5-C6 -176°; O2-P3-O7-C8 83°; P3-O7-C8-C9 107°; O7-C8-C9-O10 -81°  4.8
5          C1-O2-P3-O4 -39°; O2-P3-O5-C6 74°; O2-P3-O7-C8 56°; P3-O7-C8-C9 -136°; O7-C8-C9-O10 71°     10.8

Fc1csc(Oc2nnon2)c1C#C/C=N\C1CCCCC1:

conformer  shape                                                                             energy above the lowest (kJ/mol)
1          S4-C5-O6-C7 126°; C5-O6-C7-N8 -32°; C15-N16-C17-C18 -129°; N16 on C17 equatorial  0.0
2          S4-C5-O6-C7 109°; C5-O6-C7-N8 174°; C15-N16-C17-C18 -142°; N16 on C17 axial       2.9
3          S4-C5-O6-C7 112°; C5-O6-C7-N8 171°; C15-N16-C17-C18 -98°; N16 on C17 axial        2.9
4          S4-C5-O6-C7 -109°; C5-O6-C7-N8 -174°; C15-N16-C17-C18 -108°; N16 on C17 axial     3.5
5          S4-C5-O6-C7 128°; C5-O6-C7-N8 -34°; C15-N16-C17-C18 -147°; N16 on C17 axial       4.4

C=C(/C=C/CCl)C(F)F:

conformer  shape                                                   energy above the lowest (kJ/mol)
1          C1-C2-C3-C4 -177°; C3-C4-C5-Cl6 117°; C1-C2-C7-F8 116°  0.0
2          C1-C2-C3-C4 34°; C3-C4-C5-Cl6 118°; C1-C2-C7-F8 121°    4.6
3          C1-C2-C3-C4 -36°; C3-C4-C5-Cl6 118°; C1-C2-C7-F8 -125°  7.6
4          C1-C2-C3-C4 38°; C3-C4-C5-Cl6 118°; C1-C2-C7-F8 125°    7.9
5          C1-C2-C3-C4 36°; C3-C4-C5-Cl6 2°; C1-C2-C7-F8 122°      8.7

C=C(/C=C\CCl)C(F)F:

conformer  shape                                                   energy above the lowest (kJ/mol)
1          C1-C2-C3-C4 -44°; C3-C4-C5-Cl6 102°; C1-C2-C7-F8 120°   0.0
2          C1-C2-C3-C4 -45°; C3-C4-C5-Cl6 103°; C1-C2-C7-F8 -5°    3.5
3          C1-C2-C3-C4 -47°; C3-C4-C5-Cl6 -129°; C1-C2-C7-F8 -3°   5.8
4          C1-C2-C3-C4 177°; C3-C4-C5-Cl6 -89°; C1-C2-C7-F8 -8°    6.7
5          C1-C2-C3-C4 -178°; C3-C4-C5-Cl6 142°; C1-C2-C7-F8 114°  9.0

C=C[C@@H](N/C=C\CC)c1cccs1:

conformer  shape                                                                                       energy above the lowest (kJ/mol)
1          C1-C2-C3-N4 6°; C2-C3-N4-C5 -166°; C3-N4-C5-C6 -129°; C5-C6-C7-C8 103°; C2-C3-C9-C10 141°   0.0
2          C1-C2-C3-N4 123°; C2-C3-N4-C5 -67°; C3-N4-C5-C6 -149°; C5-C6-C7-C8 102°; C2-C3-C9-C10 -84°  3.9
3          C1-C2-C3-N4 -136°; C2-C3-N4-C5 56°; C3-N4-C5-C6 142°; C5-C6-C7-C8 85°; C2-C3-C9-C10 102°    4.0
4          C1-C2-C3-N4 -3°; C2-C3-N4-C5 72°; C3-N4-C5-C6 -149°; C5-C6-C7-C8 150°; C2-C3-C9-C10 -7°     4.2
5          C1-C2-C3-N4 121°; C2-C3-N4-C5 59°; C3-N4-C5-C6 -144°; C5-C6-C7-C8 -85°; C2-C3-C9-C10 -154°  5.1